## Conformers of O=[N+]([O-])C[C@@H](O)CC1CC1 (calculated, isolated molecules, atoms numbered as in the SMILES, hydrogens last, ±0.004 eV)

conformer: shape | ΔE (eV)
1: O1-N2-C4-C5 -20°; N2-C4-C5-O6 70°; C4-C5-O6-H14 -65°; C4-C5-C7-C8 177°; C5-C7-C8-C9 -82°; hydrogen bond O6-H···O1 2.11 Å | 0.000
2: O1-N2-C4-C5 57°; N2-C4-C5-O6 -75°; C4-C5-O6-H14 54°; C4-C5-C7-C8 58°; C5-C7-C8-C9 146°; hydrogen bond O6-H···O1 2.12 Å | 0.008
3: O1-N2-C4-C5 -124°; N2-C4-C5-O6 -74°; C4-C5-O6-H14 53°; C4-C5-C7-C8 172°; C5-C7-C8-C9 -86°; hydrogen bond O6-H···O3 2.10 Å | 0.025
4: O1-N2-C4-C5 -33°; N2-C4-C5-O6 72°; C4-C5-O6-H14 -59°; C4-C5-C7-C8 -51°; C5-C7-C8-C9 -147°; hydrogen bond O6-H···O1 2.08 Å | 0.049
5: O1-N2-C4-C5 112°; N2-C4-C5-O6 176°; C4-C5-O6-H14 166°; C4-C5-C7-C8 -178°; C5-C7-C8-C9 158° | 0.057